Calculated positions (Å) and forces (eV/Å, ±0.009), distorted molecules. Atoms in the order of the SMILES, hydrogens last

## c1ccc(Cc2cccs2)cc1

Energy above the relaxed shape: 0.253 eV

22
positions, forces
C 1.476 1.252 -2.661 -0.850 -0.535 0.090
C 0.150 0.852 -2.856 0.941 -0.823 1.278
C -0.413 -0.092 -1.990 0.435 -0.143 1.044
C 0.286 -0.606 -0.874 1.723 1.603 -1.734
C -0.270 -1.564 0.088 -1.209 0.076 0.823
C -0.738 -0.862 1.353 -0.127 0.347 -0.070
C -0.963 0.480 1.567 0.250 -0.850 -0.207
C -1.424 0.751 2.884 0.137 2.181 -1.104
C -1.561 -0.342 3.617 -0.440 -1.224 2.364
S -1.110 -1.746 2.783 0.087 -0.590 -0.289
C 1.622 -0.141 -0.728 0.150 -1.608 1.541
C 2.223 0.725 -1.608 -0.303 0.711 -0.396
H 1.887 1.945 -3.347 0.500 0.544 -0.423
H -0.417 1.219 -3.663 -0.518 0.421 -0.789
H -1.421 -0.419 -2.108 -0.605 -0.116 -0.305
H -1.122 -2.076 -0.368 0.043 -0.072 0.083
H 0.447 -2.313 0.379 0.395 -0.326 -0.077
H -0.769 1.205 0.806 0.002 0.356 -0.190
H -1.614 1.761 3.242 -0.023 -0.311 -0.043
H -1.854 -0.393 4.675 0.141 -0.063 -0.725
H 2.241 -0.567 0.115 -0.807 0.572 -0.923
H 3.237 1.063 -1.463 0.080 -0.149 0.054

## COC[SiH2]OCCC#N

Energy above the relaxed shape: 0.963 eV

20
positions, forces
C 1.826 1.327 -1.338 -2.335 -0.608 -2.375
O 1.223 0.914 -0.128 0.068 0.116 -0.620
C 0.056 1.675 0.159 -0.053 0.052 0.087
Si -0.755 0.911 1.663 -0.003 0.005 0.032
O -1.256 -0.623 1.354 -0.004 0.009 0.002
C -0.378 -1.662 0.971 0.004 -0.016 0.012
C -0.894 -2.303 -0.310 0.018 0.017 -0.007
C -0.907 -1.355 -1.424 -0.002 -0.043 0.041
N -0.917 -0.597 -2.296 -0.039 0.000 -0.044
H 2.714 0.716 -1.481 -0.189 -0.078 -0.192
H 2.117 2.380 -1.284 -0.246 -0.021 -0.203
H 0.938 1.139 -2.427 2.754 0.614 3.320
H 0.316 2.727 0.345 0.000 -0.018 -0.012
H -0.631 1.656 -0.696 0.041 -0.024 -0.021
H -1.968 1.662 2.027 0.008 -0.003 -0.006
H 0.218 0.913 2.776 -0.004 -0.005 -0.003
H -0.363 -2.420 1.756 0.000 0.010 -0.009
H 0.637 -1.292 0.817 -0.008 -0.007 -0.005
H -1.910 -2.661 -0.152 -0.001 -0.007 0.000
H -0.268 -3.154 -0.581 -0.008 0.006 0.003